## Proton affinities, calculated (gas phase, 298.15 K, ±2 kJ/mol)

### CC(C)CN(C=O)Cc1ccco1

ion formed	atom	proton affinity (kJ/mol)
CC(C)CN(C=[OH+])Cc1ccco1	O	906.1

### CCCN(C)C=O

ion formed	atom	proton affinity (kJ/mol)
CCCN(C)C=[OH+]	O	899.3

### CCCN(C=O)CCOC

ion formed	atom	proton affinity (kJ/mol)
CCCN(C=[OH+])CCOC	O	914.9